# Computed bond lengths and angles (isolated molecules, atoms numbered as in the SMILES, hydrogens last)

## CC(=O)[C@@]12C[C@H]1SCC[C@@H]2CCO

bond	length (Å)
C1-C2	1.511
C2=O3	1.215
C2-C4	1.512
C4-C5	1.521
C5-C6	1.494
C6-S7	1.776
S7-C8	1.862
C8-C9	1.544
C9-C10	1.563
C10-C11	1.521
C11-C12	1.518
C12-O13	1.419
C6-C4	1.519
C10-C4	1.521
C1-H14	1.091
C1-H15	1.086
C1-H16	1.085
C5-H17	1.081
C5-H18	1.077
C6-H19	1.082
C8-H20	1.087
C8-H21	1.088
C9-H22	1.092
C9-H23	1.093
C10-H24	1.090
C11-H25	1.092
C11-H26	1.097
C12-H27	1.089
C12-H28	1.094
O13-H29	0.958

angle	value (degrees)
C1-C2-O3	119.3
C1-C2-C4	120.9
O3-C2-C4	119.7
C2-C4-C5	112.5
C2-C4-C6	117.3
C2-C4-C10	113.0
C5-C4-C6	58.9
C5-C4-C10	133.1
C6-C4-C10	107.9
C4-C5-C6	60.5
C5-C6-S7	142.8
C5-C6-C4	60.6
S7-C6-C4	112.3
C6-S7-C8	91.3

## O=C(c1cccc(OC(F)(F)F)c1)c1nnsn1

bond	length (Å)
O1=C2	1.210
C2-C3	1.488
C3:C4	1.397
C4:C5	1.386
C5:C6	1.392
C6:C7	1.384
C7-O8	1.398
O8-C9	1.349
C9-F10	1.334
C9-F11	1.333
C9-F12	1.318
C7:C13	1.384
C2-C14	1.506
C14:N15	1.367
N15:N16	1.296
N16:S17	1.654
S17:N18	1.609
C13:C3	1.395
N18:C14	1.321
C4-H19	1.080
C5-H20	1.080
C6-H21	1.080
C13-H22	1.078

angle	value (degrees)
O1-C2-C3	122.1
O1-C2-C14	118.2
C3-C2-C14	119.7
C2-C3-C4	117.3
C2-C3-C13	122.7
C4-C3-C13	120.0
C3-C4-C5	120.2
C4-C5-C6	120.2
C5-C6-C7	118.8
C6-C7-O8	118.9
C6-C7-C13	122.1
O8-C7-C13	118.9
C7-O8-C9	115.8
O8-C9-F10	112.4

## COc1cc(OC(C)=O)c(C=O)o1

bond	length (Å)
C1-O2	1.425
O2-C3	1.324
C3:C4	1.369
C4:C5	1.418
C5-O6	1.360
O6-C7	1.386
C7-C8	1.491
C7=O9	1.192
C5:C10	1.366
C10-C11	1.439
C11=O12	1.218
C10:O13	1.382
O13:C3	1.334
C1-H14	1.090
C1-H15	1.083
C1-H16	1.090
C4-H17	1.073
C8-H18	1.089
C8-H19	1.084
C8-H20	1.086
C11-H21	1.101

angle	value (degrees)
C1-O2-C3	113.9
O2-C3-C4	133.7
O2-C3-O13	113.7
C4-C3-O13	112.6
C3-C4-C5	103.9
C4-C5-O6	125.6
C4-C5-C10	108.4
O6-C5-C10	126.0
C5-O6-C7	116.2
O6-C7-C8	109.7
O6-C7-O9	122.7
C8-C7-O9	127.5
C5-C10-C11	132.9
C5-C10-O13	108.4

## CO[C@@H]1CCS[C@H](Cn2nnnc2SCP(C)C)S1

bond	length (Å)
C1-O2	1.416
O2-C3	1.406
C3-C4	1.523
C4-C5	1.518
C5-S6	1.806
S6-C7	1.806
C7-C8	1.534
C8-N9	1.443
N9:N10	1.349
N10:N11	1.288
N11:N12	1.357
N12:C13	1.318
C13-S14	1.737
S14-C15	1.822
C15-P16	1.849
P16-C17	1.834
P16-C18	1.832
C7-S19	1.814
S19-C3	1.810
C13:N9	1.345
C1-H20	1.092
C1-H21	1.086
C1-H22	1.094
C3-H23	1.097
C4-H24	1.093
C4-H25	1.090
C5-H26	1.088
C5-H27	1.089
C7-H28	1.093
C8-H29	1.091
C8-H30	1.089
C15-H31	1.088
C15-H32	1.091
C17-H33	1.089
C17-H34	1.091
C17-H35	1.090
C18-H36	1.090
C18-H37	1.092
C18-H38	1.089

angle	value (degrees)
C1-O2-C3	114.3
O2-C3-C4	112.2
O2-C3-S19	109.2
C4-C3-S19	113.8
C3-C4-C5	112.7
C4-C5-S6	113.1
C5-S6-C7	103.2
S6-C7-C8	115.4
S6-C7-S19	115.7
C8-C7-S19	114.1
C7-C8-N9	116.2
C8-N9-N10	122.1
C8-N9-C13	129.9
N10-N9-C13	108.0

## CC(C)c1cncc(-c2ccccc2)c1

bond	length (Å)
C1-C2	1.527
C2-C3	1.528
C2-C4	1.509
C4:C5	1.393
C5:N6	1.335
N6:C7	1.331
C7:C8	1.398
C8-C9	1.477
C9:C10	1.397
C10:C11	1.390
C11:C12	1.391
C12:C13	1.391
C13:C14	1.389
C8:C15	1.392
C15:C4	1.392
C14:C9	1.397
C1-H16	1.090
C1-H17	1.089
C1-H18	1.091
C2-H19	1.093
C3-H20	1.090
C3-H21	1.091
C3-H22	1.089
C5-H23	1.084
C7-H24	1.083
C10-H25	1.082
C11-H26	1.081
C12-H27	1.081
C13-H28	1.081
C14-H29	1.082
C15-H30	1.083

angle	value (degrees)
C1-C2-C3	110.6
C1-C2-C4	111.9
C3-C2-C4	110.8
C2-C4-C5	120.9
C2-C4-C15	122.1
C5-C4-C15	117.0
C4-C5-N6	124.4
C5-N6-C7	117.3
N6-C7-C8	123.9
C7-C8-C9	121.1
C7-C8-C15	117.3
C9-C8-C15	121.6
C8-C9-C10	120.7
C8-C9-C14	120.6

## CC(=O)Oc1ccc(C2CC2)nn1

bond	length (Å)
C1-C2	1.496
C2=O3	1.198
C2-O4	1.366
O4-C5	1.381
C5:C6	1.395
C6:C7	1.371
C7:C8	1.403
C8-C9	1.478
C9-C10	1.510
C10-C11	1.492
C8:N12	1.330
N12:N13	1.335
N13:C5	1.312
C11-C9	1.510
C1-H14	1.088
C1-H15	1.087
C1-H16	1.084
C6-H17	1.078
C7-H18	1.081
C9-H19	1.080
C10-H20	1.079
C10-H21	1.079
C11-H22	1.079
C11-H23	1.079

angle	value (degrees)
C1-C2-O3	126.6
C1-C2-O4	109.9
O3-C2-O4	123.5
C2-O4-C5	117.5
O4-C5-C6	121.4
O4-C5-N13	113.8
C6-C5-N13	124.7
C5-C6-C7	115.9
C6-C7-C8	118.2
C7-C8-C9	121.1
C7-C8-N12	122.0
C9-C8-N12	117.0
C8-C9-C10	119.2
C8-C9-C11	119.1